Electron affinities of radicals, calculated (gas phase, 298.15 K, from a machine-learned potential, ±1.9 kJ/mol)

| radical | anion | electron affinity (kJ/mol) |
| --- | --- | --- |
| [O]B(O)c1cnc[nH]1 | [O-]B(O)c1cnc[nH]1 | 350.1 |
| OB(O)C1=CN=C[N]1 | OB(O)c1cnc[n-]1 | 295.1 |